## Bonds broken and formed (computed, isolated molecules, 298.15 K, bond dissociation enthalpies in kJ/mol, ±3 kJ/mol)

CP(C)C1CCC=C1c1ccc(N)cc1 + N -> CP(C)N + Nc1ccc(C2=CCCC2)cc1; broken P-C in CP(C)C1CCC=C1c1ccc(N)cc1 243.6, N-H in N 448.6; formed P-N in CP(C)N 342.8, C-H in Nc1ccc(C2=CCCC2)cc1 357.7; ΔH 692.2 - 700.5 = -8.3 kJ/mol